Enthalpies of isomers (computed, isolated molecules, 298.15 K):

**C8H14O2S (±2 kJ/mol)**

isomer	relative enthalpy (kJ/mol)
CS[C@@H](O)C(=O)CC1CCC1	79
C[S@@](=O)[C@@H](O)/C=C/C1CCC1	191
C#CCCC(OC)(OC)SC	247
CC(C)[C@@H](C=O)/C=C/[S@@](C)=O	142
CC(C)(C)[C@@H](O)/C=C/C(=O)S	21
CC(C)(C)C(=O)/C=C/[C@@H](O)S	43
CC#CC(CSC)(OC)OC	246
CC(C)(C)/C=C/C(=O)OCS	0
CC(C)/C=C/C=C/S(C)(=O)=O	105
C=C(C)[C@@H](O)CC(=O)CSC	53
CS(=O)(=O)C/C=C/C1CCC1	140
C=CCCC(=O)C[C@@H](O)SC	63

**C9H9NO3 (±2 kJ/mol)**

isomer	relative enthalpy (kJ/mol)
O=[N+]([O-])c1cccc(/C=C/CO)c1	403
NC(=O)[C@@H]1O[C@H]1Oc1ccccc1	167
N#Cc1ccc(CC(O)(O)O)cc1	50
COC(=O)c1ccc(C(N)=O)cc1	0

**C8H6F3NO (±1 kJ/mol)**

isomer	relative enthalpy (kJ/mol)
N#C[C@H]1C=C[C@H](OC(F)(F)F)C=C1	0
N#C[C@H]1C=C[C@@H](OC(F)(F)F)C=C1	1

**C10H17N3O2S2 (±3 kJ/mol)**

isomer	relative enthalpy (kJ/mol)
NC[C@@H]1CCCS[C@H](S(=O)(=O)c2cn[nH]c2)C1	50
CSc1ccc(N(C)C)c(S(=O)(=O)NCN)c1	27
N[C@@H]1C[C@@H]2OCN[C@]23[C@@H](C=O)SCC[C@]3(N)S1	0

**C9H16N2O5S (±1.1 kJ/mol)**

isomer	relative enthalpy (kJ/mol)
COC(=O)[C@@]1(C(=O)O)C[C@@H](C)[C@@H](S)N[C@@H]1NO	8
COC(=O)[C@@]1(C(=O)O)C[C@@H](C)[C@H](S)N[C@H]1NO	0
COC(=O)[C@@]1(C(=O)O)C[C@@H](C)[C@H](S)N[C@@H]1NO	12
COC(=O)[C@@]1(C(=O)O)C[C@@H](C)[C@@H](S)N[C@H]1NO	1

**C12H12N2O (±3 kJ/mol)**

isomer	relative enthalpy (kJ/mol)
C=C(C)[C@@H](Cc1ccc(C#N)cc1)N=O	208
C/N=C(\Cc1ccc(C#N)cc1)[C@@H]1CO1	119
NC(=O)/C=C/C=C/C=C/c1ccncc1	0

**C9H17N (±0.8 kJ/mol)**

isomer	relative enthalpy (kJ/mol)
CC(C)[C@@H]1C[C@@H]2CC[C@H]2N1	103
CC(C)[C@@H]1C[C@@H]2CC[C@@H]2N1	8
CC(C)[C@@H]1C[C@H]2CC[C@H]2N1	0
CC(C)[C@@H]1C[C@H]2CC[C@@H]2N1	101

**C13H16O3 (±3 kJ/mol)**

isomer	relative enthalpy (kJ/mol)
COC(=O)[C@@H]1CC[C@@H]1c1ccc(OC)cc1	39
C=C[C@@H](OC(=O)CCC)Oc1ccccc1	0
COc1ccc([C@@H](C=O)CCC(C)=O)cc1	7